# Reaction thermochemistry, computed (isolated molecules, 298.15 K, ±0.5 kcal/mol)

| reaction | type | reaction enthalpy (kcal/mol) |
| --- | --- | --- |
| N#CCN=[N+]=[N-] + C -> C#N + CCN=[N+]=[N-] | exchange of groups with methane | 2.9 |
| N#CCN=[N+]=[N-] + C#C -> N#CCn1ccnn1 | addition of acetylene to the azide | -64.5 |
| O=Cc1cscc1C=O + [H][H] -> O=Cc1cscc1CO | hydrogenation of the C=O bond | -19.0 |
| O=Cc1cscc1C=O + O -> O=Cc1cscc1C(O)O | hydration of the carbonyl group | -7.2 |